Conformers, computed (isolated molecules, atoms numbered as in the SMILES, hydrogens last, ±0.004 eV):

**CC(C)(C)N(CC(F)F)[C@H]1[C@@H]2CC[C@@H]2N[C@H]1CNc1cccnn1**

conformer: shape | relative energy (eV)
1: C1-C2-N5-C6 73°; C2-N5-C6-C7 100°; N5-C6-C7-F8 72°; C2-N5-C10-C11 109°; N15-C16-C17-N18 -57° | 0.000
2: C1-C2-N5-C6 70°; C2-N5-C6-C7 118°; N5-C6-C7-F8 -179°; C2-N5-C10-C11 104°; N15-C16-C17-N18 -55° | 0.055
3: C1-C2-N5-C6 -48°; C2-N5-C6-C7 119°; N5-C6-C7-F8 -179°; C2-N5-C10-C11 105°; N15-C16-C17-N18 -57° | 0.055
4: C1-C2-N5-C6 91°; C2-N5-C6-C7 -59°; N5-C6-C7-F8 -73°; C2-N5-C10-C11 100°; N15-C16-C17-N18 -60° | 0.173
5: C1-C2-N5-C6 91°; C2-N5-C6-C7 -60°; N5-C6-C7-F8 173°; C2-N5-C10-C11 100°; N15-C16-C17-N18 -70° | 0.247

**CC(C)(C)N(CO)c1nnno1**

1: C1-C2-N5-C6 -137°; C2-N5-C6-O7 -79°; N5-C6-O7-H24 -76°; C2-N5-C8-N9 155° | 0.000
2: C1-C2-N5-C6 -102°; C2-N5-C6-O7 76°; N5-C6-O7-H24 78°; C2-N5-C8-N9 16° | 0.066

**CC(C)(C)N(N)[C@H]1CCC[C@H](OCS(N)(=O)=O)[C@](NN)(C(=O)O)C1**

1: C1-C2-N5-N6 -60°; C2-N5-N6-H34 -99°; C2-N5-C7-C8 87°; C10-C11-O12-C13 76°; C11-O12-C13-S14 170°; hydrogen bond N20-H···O22 2.23 Å; hydrogen bond O23-H···O12 2.02 Å | 0.000
2: C1-C2-N5-N6 175°; C2-N5-N6-H34 76°; C2-N5-C7-C8 70°; C10-C11-O12-C13 122°; C11-O12-C13-S14 -90° | 0.000
3: C1-C2-N5-N6 177°; C2-N5-N6-H34 147°; C2-N5-C7-C8 -82°; C10-C11-O12-C13 89°; C11-O12-C13-S14 88°; hydrogen bond N19-H···O16 2.14 Å | 0.088
4: C1-C2-N5-N6 -167°; C2-N5-N6-H34 74°; C2-N5-C7-C8 91°; C10-C11-O12-C13 48°; C11-O12-C13-S14 -108°; hydrogen bond N15-H···O22 2.13 Å | 0.112
5: C1-C2-N5-N6 55°; C2-N5-N6-H34 -78°; C2-N5-C7-C8 147°; C10-C11-O12-C13 153°; C11-O12-C13-S14 -171° | 0.204

**CC(C)(C)N(N)c1c[nH]nn1**

1: C1-C2-N5-N6 -180°; C2-N5-N6-H21 148°; C2-N5-C7-C8 -91° | 0.000
2: C1-C2-N5-N6 160°; C2-N5-N6-H21 45°; C2-N5-C7-C8 -155° | 0.054
3: C1-C2-N5-N6 -73°; C2-N5-N6-H21 -140°; C2-N5-C7-C8 14° | 0.112
4: C1-C2-N5-N6 158°; C2-N5-N6-H21 -139°; C2-N5-C7-C8 -161° | 0.114
5: C1-C2-N5-N6 -66°; C2-N5-N6-H21 -71°; C2-N5-C7-C8 -110° | 0.204

**CC(C)(C)N(N)c1ccon1**

1: C1-C2-N5-N6 -179°; C2-N5-N6-H21 147°; C2-N5-C7-C8 -62° | 0.000
2: C1-C2-N5-N6 -45°; C2-N5-N6-H21 -48°; C2-N5-C7-C8 173° | 0.010
3: C1-C2-N5-N6 -31°; C2-N5-N6-H21 -109°; C2-N5-C7-C8 -28° | 0.070

**CC(C)(C)N(O)/C(=C(/C#N)B(O)O)c1nnon1**

1: C1-C2-N5-O6 70°; C2-N5-O6-H28 108°; C2-N5-C7-C8 -156°; C7-C8-B11-O12 -179°; C8-B11-O12-H29 2°; hydrogen bond O6-H···O13 1.72 Å | 0.000
2: C1-C2-N5-O6 -180°; C2-N5-O6-H28 -72°; C2-N5-C7-C8 -110°; C7-C8-B11-O12 -4°; C8-B11-O12-H29 0°; hydrogen bond O6-H···N18 2.06 Å | 0.114
3: C1-C2-N5-O6 74°; C2-N5-O6-H28 -120°; C2-N5-C7-C8 80°; C7-C8-B11-O12 -178°; C8-B11-O12-H29 1° | 0.168
4: C1-C2-N5-O6 -63°; C2-N5-O6-H28 -72°; C2-N5-C7-C8 -117°; C7-C8-B11-O12 -85°; C8-B11-O12-H29 -179°; hydrogen bond O6-H···N18 2.15 Å | 0.368
5: C1-C2-N5-O6 -71°; C2-N5-O6-H28 139°; C2-N5-C7-C8 -121°; C7-C8-B11-O12 -78°; C8-B11-O12-H29 -179° | 0.376